## Electron affinities of radicals (computed, isolated molecules, 298.15 K, machine-learned potential, ±2 kJ/mol)

radical                anion                   electron affinity (kJ/mol)
CC(=O)C[C](O)C(N)=O    CC(=O)C[C-](O)C(N)=O    132
CC(=O)C[C](O)C(C)=O    CC(=O)C[C-](O)C(C)=O    159
CC(=O)[CH]C(O)C1CCC1   CC(=O)[CH-]C(O)C1CCC1   212
CC(=O)[CH]C(O)C(C)C    CC(=O)[CH-]C(O)C(C)C    218
[CH2]C(=O)CC(O)C(C)C   [CH2-]C(=O)CC(O)C(C)C   229
[CH2]C(=O)CC(O)C1CCC1  [CH2-]C(=O)CC(O)C1CCC1  230
[CH2]C(=O)C(O)CC(C)=O  [CH2-]C(=O)C(O)CC(C)=O  240
CC(=O)CC([O])C(C)C     CC(=O)CC([O-])C(C)C     242
CC(=O)[CH]C(O)C(N)=O   CC(=O)[CH-]C(O)C(N)=O   245
CC(=O)[CH]C(O)C(C)=O   CC(=O)[CH-]C(O)C(C)=O   249
CC(=O)CC([O])C1CCC1    CC(=O)CC([O-])C1CCC1    250
[CH2]C(=O)CC(O)C(C)=O  [CH2-]C(=O)CC(O)C(C)=O  253
CC(=O)CC([O])C(C)=O    CC(=O)CC([O-])C(C)=O    262
[CH2]C(=O)CC(O)C(N)=O  [CH2-]C(=O)CC(O)C(N)=O  262
CC(=O)CC([O])C(N)=O    CC(=O)CC([O-])C(N)=O    285
CC(=O)CC(O)C([NH])=O   CC(=O)CC(O)C([NH-])=O   343